## Calculated deprotonation enthalpies of CC(=O)CNC(=O)NCC(C)=O (gas phase, 298.15 K, ±0.02 eV)

{"ion_formed": "CC(=O)[CH-]NC(=O)NCC(C)=O", "atom": "C", "deprotonation_enthalpy_ev": 14.963}
{"ion_formed": "CC(=O)C[N-]C(=O)NCC(C)=O", "atom": "N", "deprotonation_enthalpy_ev": 15.043}
{"ion_formed": "[CH2-]C(=O)CNC(=O)NCC(C)=O", "atom": "C", "deprotonation_enthalpy_ev": 15.363}